## Computed reaction energies (gas phase, 298.15 K, machine-learned potential, ±0.019 eV)

reaction: type | reaction enthalpy (eV)
- [SiH3]CCCBr + Cl ⇌ [SiH3]CCCCl + Br: exchange of bromine for chlorine | 0.093
- [SiH3]CCCBr + C ⇌ CBr + CCC[SiH3]: exchange of groups with methane | 0.197
- [SiH3]CCCBr + N ⇌ NCCC[SiH3] + Br: exchange of bromine for amino | 0.255
- [SiH3]CCCBr + ClCl ⇌ [SiH3]C(Cl)CCBr + Cl: chlorination of a saturated carbon | -1.236